Calculated bonds broken and formed (gas phase, 298.15 K, bond dissociation enthalpies in kJ/mol, machine-learned potential, ±2 kJ/mol)

NC(=O)CC(=O)CC=O + chlorine (ClCl) → NC(=O)Cl + O=CCC(=O)CCl; broken C-C in NC(=O)CC(=O)CC=O 341, Cl-Cl in chlorine (ClCl) 242; formed C-Cl in NC(=O)Cl 353, C-Cl in O=CCC(=O)CCl 319; ΔH 583 - 672 = -89 kJ/mol